# Computed proton affinities of C[Si](C)(C)N(CC#N)C(=O)O (gas phase, 298.15 K, from a machine-learned potential, ±0.5 kcal/mol)

| ion formed | atom | proton affinity (kcal/mol) |
| --- | --- | --- |
| C[Si](C)(C)N(CC#N)C(O)=[OH+] | O | 200.6 |
| C[Si](C)(C)N(CC#[NH+])C(=O)O | N | 189.2 |